## Computed conformers (gas phase, atoms numbered as in the SMILES, hydrogens last, machine-learned potential, ±0.4 kJ/mol)

### C1CSC[C@@H](NC[C@H]2CSCS2)C1

conformer: shape | relative energy (kJ/mol)
1: C4-C5-N6-C7 -66°; C5-N6-C7-C8 -179°; N6-C7-C8-C9 178°; N6 on C5 equatorial | 0.0
2: C4-C5-N6-C7 -62°; C5-N6-C7-C8 -172°; N6-C7-C8-C9 65°; N6 on C5 axial | 2.4
3: C4-C5-N6-C7 -163°; C5-N6-C7-C8 -179°; N6-C7-C8-C9 -59°; N6 on C5 equatorial | 3.9
4: C4-C5-N6-C7 -61°; C5-N6-C7-C8 -170°; N6-C7-C8-C9 64°; N6 on C5 equatorial | 4.4
5: C4-C5-N6-C7 -69°; C5-N6-C7-C8 178°; N6-C7-C8-C9 174°; N6 on C5 equatorial | 6.6

### C1CSC[C@@H]2[C@@H]3CSCC[C@@H]3CCN[C@@H]2SC1

1: differs in other angles | 0.0
2: C5 on C6 axial; C12 on C11 equatorial | 1.1
3: differs in other angles | 1.7
4: C5 on C6 equatorial; C12 on C11 axial | 10.2
5: differs in other angles | 12.4

### C1CSC[C@@H]2C[C@@H]3CCOC[C@@H]3[C@H]2C1

1: C6 on C7 axial; C13 on C12 equatorial | 0.0
2: differs in other angles | 9.3
3: differs in other angles | 17.1
4: differs in other angles | 18.3
5: differs in other angles | 27.3

### C1CSC[C@@H]2C[C@@H]3CCOC[C@H]3[C@H]2C1

1: C6 on C7 equatorial; C13 on C12 equatorial | 0.0
2: differs in other angles | 22.9
3: differs in other angles | 25.1

### C1CSC[C@@H]2C[C@H]3CCOC[C@H]3[C@@H]2C1

1: C6 on C7 axial; C13 on C12 equatorial | 0.0
2: C6 on C7 equatorial; C13 on C12 axial | 8.9
3: C6 on C7 equatorial; C13 on C12 axial | 10.0
4: differs in other angles | 16.2
5: differs in other angles | 20.7

### C1CSC[C@@H]2CCS[C@@H]2C1

conformer: shape; relative energy (kJ/mol)
1: differs in other angles; 0.0
2: differs in other angles; 0.5
3: differs in other angles; 3.7
4: differs in other angles; 6.2